## Computed acidities (isolated molecules, 298.15 K, ±2 kJ/mol)

### CC(=O)OC1CC(=O)N(N)C1

ion formed,atom,deprotonation enthalpy (kJ/mol)
CC(=O)OC1[CH-]C(=O)N(N)C1,C,1501
[CH2-]C(=O)OC1CC(=O)N(N)C1,C,1518
CC(=O)OC1CC(=O)N([NH-])C1,N,1550

### CC(=O)OC1CC(=O)N(S(C)(=O)=O)C1

ion formed,atom,deprotonation enthalpy (kJ/mol)
CC(=O)OC1[CH-]C(=O)N(S(C)(=O)=O)C1,C,1442
[CH2-]C(=O)OC1CC(=O)N(S(C)(=O)=O)C1,C,1482
[CH2-]S(=O)(=O)N1CC(OC(C)=O)CC1=O,C,1492

### CC(=O)OC1CC(=O)N(S)C1

ion formed,atom,deprotonation enthalpy (kJ/mol)
CC(=O)OC1CC(=O)N([S-])C1,S,1408
CC(=O)OC1[CH-]C(=O)N(S)C1,C,1484
[CH2-]C(=O)OC1CC(=O)N(S)C1,C,1511

### CC(=O)OC1CC(=O)N([N+](=O)[O-])C1

ion formed,atom,deprotonation enthalpy (kJ/mol)
CC(=O)OC1[CH-]C(=O)N([N+](=O)[O-])C1,C,1427
[CH2-]C(=O)OC1CC(=O)N([N+](=O)[O-])C1,C,1489

### CC(=O)OC1CC(=O)N(c2ccccc2)C1

ion formed,atom,deprotonation enthalpy (kJ/mol)
CC(=O)OC1[CH-]C(=O)N(c2ccccc2)C1,C,1482
[CH2-]C(=O)OC1CC(=O)N(c2ccccc2)C1,C,1510

### CC(=O)OC1CNC(=O)C1

ion formed,atom,deprotonation enthalpy (kJ/mol)
CC(=O)OC1C[N-]C(=O)C1,N,1492
[CH2-]C(=O)OC1CNC(=O)C1,C,1519

### CC(=O)ON1CC(Br)CC1=O

ion formed,atom,deprotonation enthalpy (kJ/mol)
[CH2-]C(=O)ON1CC(Br)CC1=O,C,1489

### CC(=O)ON1CC(C#N)CC1=O

ion formed,atom,deprotonation enthalpy (kJ/mol)
CC(=O)ON1CC(C#N)[CH-]C1=O,C,1443
[CH2-]C(=O)ON1CC(C#N)CC1=O,C,1471
CC(=O)ON1C[C-](C#N)CC1=O,C,1486

### CC(=O)ON1CC(C(=O)O)CC1=O

ion formed,atom,deprotonation enthalpy (kJ/mol)
CC(=O)ON1CC(C(=O)[O-])CC1=O,O,1382
[CH2-]C(=O)ON1CC(C(=O)O)CC1=O,C,1438
CC(=O)ON1C[C-](C(=O)O)CC1=O,C,1467
CC(=O)ON1CC(C(=O)O)[CH-]C1=O,C,1468

### CC(=O)ON1CC(C(C)(C)C)CC1=O

ion formed,atom,deprotonation enthalpy (kJ/mol)
CC(=O)ON1CC(C(C)(C)C)[CH-]C1=O,C,1488
[CH2-]C(=O)ON1CC(C(C)(C)C)CC1=O,C,1511

### CC(=O)ON1CC(C(C)=O)CC1=O

ion formed,atom,deprotonation enthalpy (kJ/mol)
[CH2-]C(=O)C1CC(=O)N(OC(C)=O)C1,C,1461
CC(=O)ON1C[C-](C(C)=O)CC1=O,C,1465
CC(=O)ON1CC(C(C)=O)[CH-]C1=O,C,1468
[CH2-]C(=O)ON1CC(C(C)=O)CC1=O,C,1479

### CC(=O)ON1CC(C(N)=O)CC1=O

ion formed,atom,deprotonation enthalpy (kJ/mol)
CC(=O)ON1CC(C([NH-])=O)CC1=O,N,1448
[CH2-]C(=O)ON1CC(C(N)=O)CC1=O,C,1455
CC(=O)ON1CC(C(N)=O)[CH-]C1=O,C,1461
CC(=O)ON1C[C-](C(N)=O)CC1=O,C,1507